Reaction energies (computed, gas phase, 298.15 K, machine-learned potential, ±3 kJ/mol):

{"reaction": "CN=C(CC(N)=O)OC + water, O -> CN=C(CC(=O)O)OC + ammonia, N", "type": "hydrolysis of the C(=O)-N bond", "heat_of_reaction_kj_per_mol": 12}
{"reaction": "CN=C(CC(N)=O)OC + chlorine, ClCl -> CN=C(OC)C(Cl)C(N)=O + hydrogen chloride, Cl", "type": "chlorination of a saturated carbon", "heat_of_reaction_kj_per_mol": -101}
{"reaction": "FC(F)C1CCCCS1 + chlorine, ClCl -> FC(F)(Cl)C1CCCCS1 + hydrogen chloride, Cl", "type": "chlorination of a saturated carbon", "heat_of_reaction_kj_per_mol": -121}
{"reaction": "FC(F)C1CCCCS1 + methane, C -> CC1CCCCS1 + FCF", "type": "exchange of groups with methane", "heat_of_reaction_kj_per_mol": 28}
{"reaction": "ClN1C=CCC1 + chlorine, ClCl -> ClC1CC=CN1Cl + hydrogen chloride, Cl", "type": "chlorination of a saturated carbon", "heat_of_reaction_kj_per_mol": -126}
{"reaction": "ClN1C=CCC1 + hydrogen bromide, Br -> ClN1CCC(Br)C1", "type": "addition of hydrogen bromide to the C=C bond", "heat_of_reaction_kj_per_mol": -58}
{"reaction": "CC(C)CS(C)=O + chlorine, ClCl -> CC(C)C(Cl)S(C)=O + hydrogen chloride, Cl", "type": "chlorination of a saturated carbon", "heat_of_reaction_kj_per_mol": -122}
{"reaction": "CC(C)CS(C)=O + chlorine, ClCl -> CC(C)CS(=O)CCl + hydrogen chloride, Cl", "type": "chlorination of a saturated carbon", "heat_of_reaction_kj_per_mol": -105}
{"reaction": "NCc1ncccc1Cl + chlorine, ClCl -> NCc1nc(Cl)ccc1Cl + hydrogen chloride, Cl", "type": "chlorination of the aromatic ring", "heat_of_reaction_kj_per_mol": -127}
{"reaction": "NCc1ncccc1Cl + methane, C -> methylamine, CN + Cc1ncccc1Cl", "type": "exchange of groups with methane", "heat_of_reaction_kj_per_mol": 16}
{"reaction": "NCOC(=O)NCCl + water, O -> NCO + O=C(O)NCCl", "type": "hydrolysis of the C(=O)-O bond", "heat_of_reaction_kj_per_mol": 19}
{"reaction": "NCOC(=O)NCCl + water, O -> NCOC(=O)NCO + hydrogen chloride, Cl", "type": "exchange of chlorine for hydroxyl", "heat_of_reaction_kj_per_mol": 8}
{"reaction": "O=C(CB(O)O)SCC1CCC1 + methane, C -> CCB(O)O + O=CSCC1CCC1", "type": "exchange of groups with methane", "heat_of_reaction_kj_per_mol": 66}
{"reaction": "O=C(CB(O)O)SCC1CCC1 + hydrogen peroxide, OO -> O=C(CB(O)O)S(=O)CC1CCC1 + water, O", "type": "oxidation of the sulfur atom with hydrogen peroxide", "heat_of_reaction_kj_per_mol": -181}
{"reaction": "CC(C)(C)c1c[nH]c2cc(S)ccc12 + chlorine, ClCl -> CC(C)(C)c1c[nH]c2c(Cl)c(S)ccc12 + hydrogen chloride, Cl", "type": "chlorination of the aromatic ring", "heat_of_reaction_kj_per_mol": -128}
{"reaction": "CC(C)(C)c1c[nH]c2cc(S)ccc12 + methane, C -> ethane, CC + CC(C)c1c[nH]c2cc(S)ccc12", "type": "exchange of groups with methane", "heat_of_reaction_kj_per_mol": 21}
{"reaction": "CP(C)N1CCCC1OC(F)(F)F + chlorine, ClCl -> CP(CCl)N1CCCC1OC(F)(F)F + hydrogen chloride, Cl", "type": "chlorination of a saturated carbon", "heat_of_reaction_kj_per_mol": -107}
{"reaction": "CP(C)N1CCCC1OC(F)(F)F + chlorine, ClCl -> CP(C)N1C(Cl)CCC1OC(F)(F)F + hydrogen chloride, Cl", "type": "chlorination of a saturated carbon", "heat_of_reaction_kj_per_mol": -141}
{"reaction": "CC(C)(C)c1nc(C2CC2)cs1 + hydrogen, [H][H] -> CC(C)c1csc(C(C)(C)C)n1", "type": "opening of the three-membered ring with hydrogen", "heat_of_reaction_kj_per_mol": -155}
{"reaction": "CC(C)(C)c1nc(C2CC2)cs1 + methane, C -> isobutane, CC(C)C + Cc1nc(C2CC2)cs1", "type": "exchange of groups with methane", "heat_of_reaction_kj_per_mol": 28}
{"reaction": "c1ncc2[nH]ncc2n1 + nitric acid, O[N+](=O)[O-] -> O=[N+]([O-])c1ncc2[nH]ncc2n1 + water, O", "type": "nitration of the aromatic ring with nitric acid", "heat_of_reaction_kj_per_mol": -102}
{"reaction": "c1ncc2[nH]ncc2n1 + chlorine, ClCl -> Clc1n[nH]c2cncnc12 + hydrogen chloride, Cl", "type": "chlorination of the aromatic ring", "heat_of_reaction_kj_per_mol": -109}
{"reaction": "OB(OC(F)(F)F)c1cnoc1 + chlorine, ClCl -> OB(OC(F)(F)F)c1conc1Cl + hydrogen chloride, Cl", "type": "chlorination of the aromatic ring", "heat_of_reaction_kj_per_mol": -128}
{"reaction": "OB(OC(F)(F)F)c1cnoc1 + nitric acid, O[N+](=O)[O-] -> O=[N+]([O-])c1nocc1B(O)OC(F)(F)F + water, O", "type": "nitration of the aromatic ring with nitric acid", "heat_of_reaction_kj_per_mol": -113}